Relaxed molecules, calculated positions (Å). Atoms in the order of the SMILES, hydrogens last

# CC(=O)/C=C/C=C/C=C/Oc1ccccc1

atom	x (Å)	y (Å)	z (Å)
C1	1.767	3.138	5.050
C2	1.198	1.865	5.629
O3	1.208	1.663	6.830
C4	0.619	0.859	4.723
C5	0.545	0.990	3.384
C6	-0.032	-0.001	2.511
C7	-0.110	0.155	1.173
C8	-0.683	-0.819	0.279
C9	-0.746	-0.613	-1.043
O10	-1.369	-1.501	-1.861
C11	-1.029	-1.476	-3.195
C12	0.255	-1.172	-3.631
C13	0.527	-1.194	-4.997
C14	-0.465	-1.527	-5.911
C15	-1.741	-1.844	-5.454
C16	-2.029	-1.821	-4.097
H17	2.153	3.746	5.863
H18	2.569	2.917	4.346
H19	0.998	3.692	4.513
H20	0.234	-0.027	5.213
H21	0.934	1.886	2.911
H22	-0.420	-0.906	2.967
H23	0.279	1.068	0.731
H24	-1.083	-1.738	0.689
H25	-0.359	0.280	-1.521
H26	1.035	-0.945	-2.919
H27	1.525	-0.962	-5.340
H28	-0.245	-1.545	-6.967
H29	-2.519	-2.106	-6.157
H30	-3.013	-2.059	-3.722

# NCC(=S)CC=O

atom	x (Å)	y (Å)	z (Å)
N1	1.454	0.749	-0.109
C2	0.721	0.511	1.128
C3	-0.600	-0.181	0.886
S4	-1.855	0.016	1.889
C5	-0.678	-1.073	-0.317
C6	-0.954	-0.309	-1.589
O7	-1.106	0.886	-1.658
H8	1.013	1.487	-0.641
H9	2.397	1.044	0.101
H10	0.532	1.398	1.736
H11	1.313	-0.178	1.738
H12	0.262	-1.607	-0.474
H13	-1.479	-1.804	-0.195
H14	-1.023	-0.937	-2.493